**Computed acidities of Nc1ccc(C(Cl)CC(=O)O)cc1 (isolated molecules, 298.15 K, machine-learned potential, ±2 kJ/mol)**

| ion formed | atom | deprotonation enthalpy (kJ/mol) |
| --- | --- | --- |
| Nc1ccc(C(Cl)CC(=O)[O-])cc1 | O | 1411 |
| [NH-]c1ccc(C(Cl)CC(=O)O)cc1 | N | 1468 |